# Deprotonation enthalpies of O=C(O)CC1C=CC1 (calculated, gas phase, 298.15 K, ±0.5 kcal/mol)

ion formed: atom | deprotonation enthalpy (kcal/mol)
O=C([O-])CC1C=CC1: O | 344.6
O=C(O)[CH-]C1C=CC1: C | 366.2